## Bonds broken and formed (computed, isolated molecules, 298.15 K, bond dissociation enthalpies in kcal/mol, ±0.6 kcal/mol)

N#CCC(CCC(=O)O)C(=O)O + ammonia, N → N#CCN + O=C(O)CCCC(=O)O: ΔH 9.2 kcal/mol
  broken: C-C in N#CCC(CCC(=O)O)C(=O)O 74.4, N-H in ammonia, N 107.2
  formed: C-N in N#CCN 77.8, C-H in O=C(O)CCCC(=O)O 94.6